Calculated bonds broken and formed (isolated molecules, 298.15 K, bond dissociation enthalpies in kcal/mol, machine-learned potential, ±0.5 kcal/mol)

NC1CCOCN1 + chloromethane, CCl → methylamine, CN + ClC1CCOCN1: ΔH 4.1 kcal/mol
  broken: N-C in NC1CCOCN1 86.2, C-Cl in chloromethane, CCl 83.6
  formed: N-C in methylamine, CN 84.2, C-Cl in ClC1CCOCN1 81.5